## Reaction enthalpies from bond strengths, calculated (gas phase, 298.15 K, bond dissociation enthalpies in kJ/mol, ±2 kJ/mol)

CC(C)(CO)CF + ammonia (N) -> CC(C)(N)CO + fluoromethane (CF): ΔH 33.4 kJ/mol
  broken: C-C in CC(C)(CO)CF 378.3, N-H in ammonia (N) 448.6
  formed: C-N in CC(C)(N)CO 370.8, C-H in fluoromethane (CF) 422.7

CC(C)(CS)C(=O)O + hydrogen bromide (Br) -> bromomethane (CBr) + CC(CS)C(=O)O: ΔH 30.9 kJ/mol
  broken: C-C in CC(C)(CS)C(=O)O 332.1, Br-H in hydrogen bromide (Br) 364.7
  formed: C-Br in bromomethane (CBr) 293.5, C-H in CC(CS)C(=O)O 372.4